Computed bonds broken and formed (isolated molecules, 298.15 K, bond dissociation enthalpies in kJ/mol, machine-learned potential, ±2 kJ/mol):

N=C(C[N+](=O)[O-])OCc1cccs1 + ammonia, N -> N=C(CN)OCc1cccs1 + O=[NH+][O-]
Broken: C-N in N=C(C[N+](=O)[O-])OCc1cccs1 216, N-H in ammonia, N 449
Formed: C-N in N=C(CN)OCc1cccs1 338, N-H in O=[NH+][O-] 294
ΔH = 665 - 632 = 33 kJ/mol